Computed isomers of C14H14FN7O (gas phase, 298.15 K, ±0.014 eV):

isomer	relative enthalpy (eV)
C#Cc1cc(N(C)C)nnc1/N=N/[C@@H]1Cc2onnc2[C@H](F)C1	0.000
C#Cc1cc(N(C)C)nnc1/N=N/[C@@H]1Cc2onnc2[C@@H](F)C1	0.021